# Reaction thermochemistry (calculated, isolated molecules, 298.15 K, from a machine-learned potential, ±0.5 kcal/mol)

reaction                                                        heat of reaction (kcal/mol)
COCCC(Cl)SC + hydrogen chloride, Cl = COCCCSC + chlorine, ClCl  30.8
CCCOC + dimethyl sulfide, CSC = COCCCSC + methane, C            -3.7